**Bond dissociation enthalpy by substituent (calculated, gas phase, 298.15 K, machine-learned potential, ±0.03 eV)**

substituent,molecule,product,bond dissociation enthalpy (eV)
methylthio,CSc1nc2ccc(C3CC3)cc2[nH]1,CSc1nc2[c]cc(C3CC3)cc2[nH]1 + [H],4.951
acetamido,CC(=O)Nc1nc2ccc(C3CC3)cc2[nH]1,CC(=O)Nc1nc2[c]cc(C3CC3)cc2[nH]1 + [H],4.953
fluoro,Fc1nc2ccc(C3CC3)cc2[nH]1,Fc1nc2[c]cc(C3CC3)cc2[nH]1 + [H],4.969
nitro,O=[N+]([O-])c1nc2ccc(C3CC3)cc2[nH]1,O=[N+]([O-])c1nc2[c]cc(C3CC3)cc2[nH]1 + [H],4.989
acetyl,CC(=O)c1nc2ccc(C3CC3)cc2[nH]1,CC(=O)c1nc2[c]cc(C3CC3)cc2[nH]1 + [H],4.964
phenyl,c1ccc(-c2nc3ccc(C4CC4)cc3[nH]2)cc1,[c]1cc(C2CC2)cc2[nH]c(-c3ccccc3)nc12 + [H],4.957
dimethylamino,CN(C)c1nc2ccc(C3CC3)cc2[nH]1,CN(C)c1nc2[c]cc(C3CC3)cc2[nH]1 + [H],4.949
bromo,Brc1nc2ccc(C3CC3)cc2[nH]1,Brc1nc2[c]cc(C3CC3)cc2[nH]1 + [H],4.971
methoxycarbonyl,COC(=O)c1nc2ccc(C3CC3)cc2[nH]1,COC(=O)c1nc2[c]cc(C3CC3)cc2[nH]1 + [H],4.967
methoxy,COc1nc2ccc(C3CC3)cc2[nH]1,COc1nc2[c]cc(C3CC3)cc2[nH]1 + [H],4.954
acetoxy,CC(=O)Oc1nc2ccc(C3CC3)cc2[nH]1,CC(=O)Oc1nc2[c]cc(C3CC3)cc2[nH]1 + [H],4.961
methyl,Cc1nc2ccc(C3CC3)cc2[nH]1,Cc1nc2[c]cc(C3CC3)cc2[nH]1 + [H],4.952